## Proton affinities (computed, isolated molecules, 298.15 K, ±0.02 eV)

### COC(=O)c1nc(N)co1

ion formed	atom	proton affinity (eV)
COC(=O)c1[nH+]c(N)co1	N	9.293
COC(=[OH+])c1nc(N)co1	O	8.887
COC(=O)c1nc([NH3+])co1	N	8.712
C[OH+]C(=O)c1nc(N)co1	O	8.025

### CSC1CC(N)CO1

ion formed	atom	proton affinity (eV)
CSC1CC([NH3+])CO1	N	9.688
CSC1CC(N)C[OH+]1	O	8.904
C[SH+]C1CC(N)CO1	S	8.872

### CC(C)(C)c1nncs1

ion formed	atom	proton affinity (eV)
CC(C)(C)c1[nH+]ncs1	N	9.512
CC(C)(C)c1n[nH+]cs1	N	9.418

### Oc1cscc1Br

ion formed	atom	proton affinity (eV)
[OH2+]c1cscc1Br	O	7.528

### N#CC=CC(=O)CC#N

ion formed	atom	proton affinity (eV)
N#CCC(=O)C=CC#[NH+]	N	8.062
N#CC=CC(=O)CC#[NH+]	N	8.058
N#CC=CC(=[OH+])CC#N	O	7.815

### Nc1cc(Br)nc(-c2ccccc2)n1

ion formed	atom	proton affinity (eV)
Nc1cc(Br)[nH+]c(-c2ccccc2)n1	N	9.839
Nc1cc(Br)nc(-c2ccccc2)[nH+]1	N	9.556
[NH3+]c1cc(Br)nc(-c2ccccc2)n1	N	8.615

### Cc1cc(S)no1

ion formed	atom	proton affinity (eV)
Cc1cc(S)[nH+]o1	N	9.067
Cc1cc([SH2+])no1	S	7.738

### NC(=O)c1cccc(N)c1

ion formed	atom	proton affinity (eV)
NC(=[OH+])c1cccc(N)c1	O	9.381
NC(=O)c1cccc([NH3+])c1	N	9.047

### N#Cc1ccnc(-c2ccccc2)n1

ion formed	atom	proton affinity (eV)
N#Cc1cc[nH+]c(-c2ccccc2)n1	N	9.111
N#Cc1ccnc(-c2ccccc2)[nH+]1	N	9.035
[NH+]#Cc1ccnc(-c2ccccc2)n1	N	8.091

### COc1ccc(-c2cccc(S(C)(=O)=O)c2)cc1

ion formed	atom	proton affinity (eV)
COc1ccc(-c2cccc(S(C)(=O)=[OH+])c2)cc1	O	8.723
C[OH+]c1ccc(-c2cccc(S(C)(=O)=O)c2)cc1	O	8.057

### CC(C)(C)N1CC1CF

ion formed	atom	proton affinity (eV)
CC(C)(C)[NH+]1CC1CF	N	9.967